Calculated vibrations (isolated molecules, harmonic):

CCCCCC(N)=O, C6H13NO:

Frequencies (harmonic, cm-1): 28, 68, 70, 136, 163, 176, 240, 269, 350, 396, 482, 518, 611, 664, 737, 775, 840, 871, 936, 953, 1025, 1067, 1076, 1096, 1135, 1154, 1231, 1254, 1300, 1307, 1330, 1342, 1380, 1416, 1418, 1426, 1472, 1485, 1493, 1504, 1508, 1517, 1627, 1768, 3008, 3026, 3033, 3034, 3041, 3051, 3069, 3078, 3099, 3108, 3114, 3611, 3753
Zero-point energy: 118.1 kcal/mol
Entropy at 298.15 K (vibrations below 60 cm^-1 counted as 60): 415.3 J/(mol K)
Rotational constants (GHz): 4.034, 0.856, 0.821

CS(=O)(=O)c1nc(/C(=N/O/C=N/O)C(N)=O)nc2c(O)ncnc12, C10H9N7O6S:

Frequencies (harmonic, cm-1): 12, 33, 35, 46, 56, 61, 80, 89, 100, 126, 155, 174, 202, 220, 224, 238, 250, 263, 280, 291, 303, 321, 347, 361, 366, 396, 428, 466, 469, 477, 516, 531, 536, 550, 574, 584, 601, 623, 640, 650, 692, 710, 740, 763, 790, 806, 852, 864, 872, 925, 935, 973, 978, 985, 998, 1036, 1080, 1133, 1165, 1178, 1193, 1229, 1230, 1275, 1341, 1349, 1356, 1380, 1393, 1394, 1416, 1430, 1438, 1452, 1458, 1484, 1518, 1595, 1605, 1631, 1656, 1668, 1725, 1768, 3066, 3171, 3193, 3199, 3205, 3584, 3692, 3716, 3852
Zero-point energy: 138.4 kcal/mol
Entropy at 298.15 K (vibrations below 60 cm^-1 counted as 60): 658.7 J/(mol K)
Rotational constants (GHz): 0.323, 0.132, 0.101